## Electron affinities of radicals (calculated, gas phase, 298.15 K, from a machine-learned potential, ±2 kJ/mol)

radical,anion,electron affinity (kJ/mol)
CP(C)C1CC(OC(F)(F)F)C1S([NH])(=O)=O,CP(C)C1CC(OC(F)(F)F)C1S([NH-])(=O)=O,358
CC(C)(CC(F)(F)F)C1=C(S)C=N[N]1,CC(C)(CC(F)(F)F)c1[n-]ncc1S,307
CC(C)(CC(F)(F)F)c1[nH]ncc1[S],CC(C)(CC(F)(F)F)c1[nH]ncc1[S-],229
[CH2]S(=O)(=O)C1=CC(=O)OC1=O,[CH2-]S(=O)(=O)C1=CC(=O)OC1=O,322
[C]#Cc1cc(Cc2ccccc2)[nH]n1,[C-]#Cc1cc(Cc2ccccc2)[nH]n1,292
C#CC1=N[N]C(Cc2ccccc2)=C1,C#Cc1cc(Cc2ccccc2)[n-]n1,305